Conformers, computed (isolated molecules, atoms numbered as in the SMILES, hydrogens last, ±0.1 kcal/mol):

N[C@@H](C=O)COc1ccccc1:

conformer	shape	energy above the lowest (kcal/mol)
1	H13-N1-C2-C3 45°; N1-C2-C3-O4 -9°; N1-C2-C5-O6 -67°; C2-C5-O6-C7 -179°; C5-O6-C7-C8 -2°	0.00
2	H13-N1-C2-C3 139°; N1-C2-C3-O4 -11°; N1-C2-C5-O6 174°; C2-C5-O6-C7 -178°; C5-O6-C7-C8 177°; hydrogen bond N1-H···O4 2.18 Å	0.57
3	H13-N1-C2-C3 -72°; N1-C2-C3-O4 137°; N1-C2-C5-O6 60°; C2-C5-O6-C7 -179°; C5-O6-C7-C8 179°	0.75
4	H13-N1-C2-C3 160°; N1-C2-C3-O4 168°; N1-C2-C5-O6 -54°; C2-C5-O6-C7 180°; C5-O6-C7-C8 1°	0.94
5	H13-N1-C2-C3 36°; N1-C2-C3-O4 -14°; N1-C2-C5-O6 69°; C2-C5-O6-C7 -178°; C5-O6-C7-C8 0°	1.17

N[C@@H](CBr)c1ccccc1:

conformer	shape	energy above the lowest (kcal/mol)
1	H11-N1-C2-C3 179°; N1-C2-C3-Br4 -65°; N1-C2-C5-C6 146°	0.00
2	H11-N1-C2-C3 -58°; N1-C2-C3-Br4 64°; N1-C2-C5-C6 155°	1.68
3	H11-N1-C2-C3 72°; N1-C2-C3-Br4 -173°; N1-C2-C5-C6 134°	1.75
4	H11-N1-C2-C3 52°; N1-C2-C3-Br4 -60°; N1-C2-C5-C6 121°	2.23
5	H11-N1-C2-C3 170°; N1-C2-C3-Br4 -175°; N1-C2-C5-C6 115°	2.66

N[C@@H](CC(=O)O)C(=O)O:

conformer	shape	energy above the lowest (kcal/mol)
1	H10-N1-C2-C3 76°; N1-C2-C3-C4 -65°; C2-C3-C4-O5 -5°; C3-C4-O6-H15 179°; N1-C2-C7-O8 -161°; hydrogen bond O9-H···N1 1.93 Å	0.00
2	H10-N1-C2-C3 -79°; N1-C2-C3-C4 -63°; C2-C3-C4-O5 -142°; C3-C4-O6-H15 -3°; N1-C2-C7-O8 -18°; hydrogen bond O6-H···N1 1.80 Å	0.84

N[C@@H](CC(=O)O)[C@@H]1CO1:

conformer	shape	energy above the lowest (kcal/mol)
1	H10-N1-C2-C3 70°; N1-C2-C3-C4 -65°; C2-C3-C4-O5 -2°; C3-C4-O6-H15 -180°; N1-C2-C7-C8 143°	0.00
2	H10-N1-C2-C3 -79°; N1-C2-C3-C4 -64°; C2-C3-C4-O5 -140°; C3-C4-O6-H15 -4°; N1-C2-C7-C8 27°; hydrogen bond O6-H···N1 1.80 Å	0.04
3	H10-N1-C2-C3 -59°; N1-C2-C3-C4 -63°; C2-C3-C4-O5 -5°; C3-C4-O6-H15 180°; N1-C2-C7-C8 23°	0.08
4	H10-N1-C2-C3 73°; N1-C2-C3-C4 63°; C2-C3-C4-O5 142°; C3-C4-O6-H15 4°; N1-C2-C7-C8 139°; hydrogen bond O6-H···N1 1.80 Å	0.10
5	H10-N1-C2-C3 174°; N1-C2-C3-C4 -64°; C2-C3-C4-O5 -144°; C3-C4-O6-H15 -2°; N1-C2-C7-C8 135°; hydrogen bond O6-H···N1 1.80 Å	0.16

N[C@@H](CC(=O)O)[C@H]1CO1:

conformer	shape	energy above the lowest (kcal/mol)
1	H10-N1-C2-C3 78°; N1-C2-C3-C4 60°; C2-C3-C4-O5 139°; C3-C4-O6-H15 8°; N1-C2-C7-C8 -30°; hydrogen bond O6-H···N1 1.79 Å	0.00
2	H10-N1-C2-C3 71°; N1-C2-C3-C4 -66°; C2-C3-C4-O5 -1°; C3-C4-O6-H15 -180°; N1-C2-C7-C8 -30°	0.00
3	H10-N1-C2-C3 66°; N1-C2-C3-C4 -66°; C2-C3-C4-O5 3°; C3-C4-O6-H15 -180°; N1-C2-C7-C8 99°	0.44
4	H10-N1-C2-C3 174°; N1-C2-C3-C4 61°; C2-C3-C4-O5 -2°; C3-C4-O6-H15 179°; N1-C2-C7-C8 97°; hydrogen bond N1-H···O5 2.28 Å	0.75
5	H10-N1-C2-C3 -69°; N1-C2-C3-C4 -64°; C2-C3-C4-O5 -145°; C3-C4-O6-H15 -2°; N1-C2-C7-C8 94°; hydrogen bond O6-H···N1 1.81 Å	1.83